Calculated effects of one substituent (gas phase, 298.15 K, ±0.5 kcal/mol)

**Bond dissociation enthalpy**

substituent     molecule                product                         bond dissociation enthalpy (kcal/mol)
4-methylphenyl  Cc1ccc(CC(CO)C(C)C)cc1  [CH2]c1ccc(C)cc1 + CC(C)[CH]CO  75.6
acetamido       CC(=O)NCC(CO)C(C)C      [CH2]NC(C)=O + CC(C)[CH]CO      85.9
H               CC(C)C(C)CO             CC(C)[CH]CO + [CH3]             87.6
fluoro          CC(C)C(CO)CF            CC(C)[CH]CO + [CH2]F            90.1
acetoxy         CC(=O)OCC(CO)C(C)C      [CH2]OC(C)=O + CC(C)[CH]CO      90.3

substituent      molecule            product                     bond dissociation enthalpy (kcal/mol)
formyl           CSc1ccccc1C=O       CSc1c[c]ccc1C=O + [H]       112.3
hydroxymethyl    CSc1ccccc1CO        CSc1c[c]ccc1CO + [H]        112.7
trifluoromethyl  CSc1ccccc1C(F)(F)F  CSc1c[c]ccc1C(F)(F)F + [H]  112.9
amino            CSc1ccccc1N         CSc1c[c]ccc1N + [H]         113.6
hydroxy          CSc1ccccc1O         CSc1c[c]ccc1O + [H]         113.6

**Deprotonation enthalpy**

substituent      molecule                 product                  deprotonation enthalpy (kcal/mol)
trifluoromethyl  FC(F)(F)c1ccc(Cl)[nH]1   FC(F)(F)c1ccc(Cl)[n-]1   333.0
formyl           O=Cc1ccc(Cl)[nH]1        O=Cc1ccc(Cl)[n-]1        334.0
methoxycarbonyl  COC(=O)c1ccc(Cl)[nH]1    COC(=O)c1ccc(Cl)[n-]1    338.6
benzyl           Clc1ccc(Cc2ccccc2)[nH]1  Clc1ccc(Cc2ccccc2)[n-]1  343.8
amino            Nc1ccc(Cl)[nH]1          Nc1ccc(Cl)[n-]1          346.3